Bonds broken and formed (computed, gas phase, 298.15 K, bond dissociation enthalpies in kJ/mol, from a machine-learned potential, ±3 kJ/mol)

C=Cc1cccc(C(=O)OCC(C)C)c1 + F (hydrogen fluoride) → CC(C)CF + C=Cc1cccc(C(=O)O)c1
Broken: C-O in C=Cc1cccc(C(=O)OCC(C)C)c1 378, F-H in F (hydrogen fluoride) 570
Formed: C-F in CC(C)CF 474, O-H in C=Cc1cccc(C(=O)O)c1 458
ΔH = 948 - 932 = 16 kJ/mol